**Computed bond dissociation enthalpies (isolated molecules, 298.15 K, ±2 kJ/mol)**

O=[N+]([O-])c1ccc(-c2ccccc2)nc1:

bond: radicals formed | bond dissociation enthalpy (kJ/mol)
C-N: O=[N+][O-] + [c]1ccc(-c2ccccc2)nc1 | 305
C-H: O=[N+]([O-])c1[c]nc(-c2ccccc2)cc1 + hydrogen atom, [H] | 455
C-H: O=[N+]([O-])c1c[c]c(-c2ccccc2)nc1 + hydrogen atom, [H] | 470
C-H: O=[N+]([O-])c1ccc(-c2c[c]ccc2)nc1 + hydrogen atom, [H] | 472
C-H: O=[N+]([O-])c1ccc(-c2cc[c]cc2)nc1 + hydrogen atom, [H] | 473
C-H: O=[N+]([O-])c1ccc(-c2[c]cccc2)nc1 + hydrogen atom, [H] | 478
C-H: O=[N+]([O-])c1[c]cc(-c2ccccc2)nc1 + hydrogen atom, [H] | 482
C-C: O=[N+]([O-])c1cc[c]nc1 + phenyl radical, [c]1ccccc1 | 484

O=[N+]([O-])c1ccc(C(F)(F)F)cn1:

C-N: O=[N+][O-] + FC(F)(F)c1cc[c]nc1 | 271
C-C: O=[N+]([O-])c1cc[c]cn1 + F[C](F)F | 456
C-H: O=[N+]([O-])c1ccc(C(F)(F)F)[c]n1 + hydrogen atom, [H] | 459
C-H: O=[N+]([O-])c1c[c]c(C(F)(F)F)cn1 + hydrogen atom, [H] | 480
C-H: O=[N+]([O-])c1[c]cc(C(F)(F)F)cn1 + hydrogen atom, [H] | 485
C-F: O=[N+]([O-])c1ccc([C](F)F)cn1 + fluorine atom, [F] | 488

O=[N+]([O-])c1ccc(C2CC2)cn1:

C-N: O=[N+][O-] + [c]1ccc(C2CC2)cn1 | 282
C-H: O=[N+]([O-])c1ccc([C]2CC2)cn1 + hydrogen atom, [H] | 408
C-H: O=[N+]([O-])c1ccc(C2CC2)[c]n1 + hydrogen atom, [H] | 450
C-H: O=[N+]([O-])c1ccc(C2[CH]C2)cn1 + hydrogen atom, [H] | 455
C-H: O=[N+]([O-])c1c[c]c(C2CC2)cn1 + hydrogen atom, [H] | 471
C-H: O=[N+]([O-])c1[c]cc(C2CC2)cn1 + hydrogen atom, [H] | 481
C-C: O=[N+]([O-])c1cc[c]cn1 + [CH]1CC1 | 482